# Conformers (computed, isolated molecules, atoms numbered as in the SMILES, hydrogens last, ±0.4 kJ/mol)

## C[C@H](N)[C@]1(C(=O)O)C[C@H](N)C[C@H]2C[C@]21Br

| conformer | shape | energy above the lowest (kJ/mol) |
| --- | --- | --- |
| 1 | C1-C2-N3-H20 38°; C1-C2-C4-C5 53°; C2-C4-C5-O6 -125°; C4-C5-O7-H22 -13°; C8-C9-N10-H26 177°; hydrogen bond O7-H···N3 1.73 Å | 0.0 |
| 2 | C1-C2-N3-H20 27°; C1-C2-C4-C5 68°; C2-C4-C5-O6 -134°; C4-C5-O7-H22 -18°; C8-C9-N10-H26 -54°; hydrogen bond O7-H···N3 1.68 Å | 1.8 |
| 3 | C1-C2-N3-H20 72°; C1-C2-C4-C5 177°; C2-C4-C5-O6 -127°; C4-C5-O7-H22 179°; C8-C9-N10-H26 -56° | 4.9 |
| 4 | C1-C2-N3-H20 27°; C1-C2-C4-C5 68°; C2-C4-C5-O6 -135°; C4-C5-O7-H22 -17°; C8-C9-N10-H26 -72°; hydrogen bond O7-H···N3 1.67 Å | 5.6 |
| 5 | C1-C2-N3-H20 -68°; C1-C2-C4-C5 175°; C2-C4-C5-O6 -124°; C4-C5-O7-H22 178°; C8-C9-N10-H26 62° | 6.2 |

## SCSSCBr

| conformer | shape | energy above the lowest (kJ/mol) |
| --- | --- | --- |
| 1 | H7-S1-C2-S3 68°; S1-C2-S3-S4 -171°; C2-S3-S4-C5 -90°; S3-S4-C5-Br6 76° | 0.0 |
| 2 | H7-S1-C2-S3 70°; S1-C2-S3-S4 -178°; C2-S3-S4-C5 94°; S3-S4-C5-Br6 -73° | 0.1 |
| 3 | H7-S1-C2-S3 -71°; S1-C2-S3-S4 54°; C2-S3-S4-C5 87°; S3-S4-C5-Br6 -79° | 0.2 |
| 4 | H7-S1-C2-S3 63°; S1-C2-S3-S4 62°; C2-S3-S4-C5 93°; S3-S4-C5-Br6 -76° | 2.8 |
| 5 | H7-S1-C2-S3 -75°; S1-C2-S3-S4 61°; C2-S3-S4-C5 -96°; S3-S4-C5-Br6 -75° | 4.6 |